## Computed enthalpies of isomers (gas phase, 298.15 K)

### C7H16N2O (±0.2 kcal/mol)

isomer,relative enthalpy (kcal/mol)
C/N=C(\CCOC)N(C)C,0.0
C/N=C(/CCOC)N(C)C,3.6

### C9H11NO3S (±0.6 kcal/mol)

isomer,relative enthalpy (kcal/mol)
CC(=O)OCNC(=O)Cc1cccs1,0.0
CC(=O)OCC(=O)NCc1cccs1,6.0
CC(=O)Nc1ccccc1S(C)(=O)=O,8.4
Cc1cccc(S(=O)(=O)NCC=O)c1,28.6
O=CCS(=O)(=O)NCc1ccccc1,29.8
C=C([C@H](O)c1ccccc1)S(N)(=O)=O,33.1
O=S(=O)(c1ccccn1)[C@H]1CCOC1,40.5
COc1cccc2c1[C@H](S(N)(=O)=O)C2,48.5

### C9H12O2 (±0.2 kcal/mol)

isomer,relative enthalpy (kcal/mol)
C=C(C)/C=C/C(=C)CC(=O)O,0.0
C=C(C)/C=C\C(=C)CC(=O)O,6.5

### C10H18N4O4S2 (±0.3 kcal/mol)

isomer,relative enthalpy (kcal/mol)
CC(=O)N[C@H]1[C@H]2N[C@H](/C=N\O)S[C@H]2CC[C@@H]1S(N)(=O)=O,0.0
CC(=O)N[C@H]1[C@H]2N[C@@H](/C=N\O)S[C@H]2CC[C@H]1S(N)(=O)=O,3.4
CC(=O)N[C@H]1[C@H]2N[C@H](/C=N/O)S[C@@H]2CC[C@H]1S(N)(=O)=O,3.7

### C16H18N4O (±0.9 kcal/mol)

isomer,relative enthalpy (kcal/mol)
CC(=O)N[C@H]1CCc2nnc(Cc3cccnc3)cc2C1,0.0
CC(=O)c1ccccc1CCNc1nnc2c(n1)CCC2,8.4
C[C@H]1C[C@H]2C[C@H](NC(=O)c3ccc4ncnnc4c3)C[C@H]21,21.6
C(=N\c1cccc2cnncc12)/N1CC[C@H]2CCCO[C@H]21,22.2
O=C([C@H]1Cc2[nH]nnc2N1)[C@@H]1CCCCc2ccccc21,29.8

### C12H10N2O (±0.2 kcal/mol)

isomer,relative enthalpy (kcal/mol)
C=C/C=C(/C(=O)C#N)c1ccc(N)cc1,0.0
C=C/C=C(\C(=O)C#N)c1ccc(N)cc1,2.6

### C7H12N4O3 (±0.6 kcal/mol)

isomer,relative enthalpy (kcal/mol)
CO[C@H](O)[C@H](C)c1ncnn1C(N)=O,0.0
NCCOc1cnncc1NOCO,90.1

### C19H29NO (±0.3 kcal/mol)

isomer,relative enthalpy (kcal/mol)
OC[C@H]1CC[C@@H]2[C@H](CCc3ccccc3)CCC[C@H]2NC1,0.0
OC[C@H]1CC[C@H]2[C@H](CCc3ccccc3)CCC[C@@H]2NC1,1.1
OC[C@H]1CC[C@H]2[C@@H](CCc3ccccc3)CCC[C@@H]2NC1,1.5
OC[C@H]1CC[C@H]2[C@@H](CCc3ccccc3)CCC[C@H]2NC1,2.6